**Computed enthalpies of isomers (gas phase, 298.15 K)**

C9H6ClNO2 (±2 kJ/mol):

isomer: ΔH relative to the lowest isomer listed (kJ/mol)
O=C(O)c1cccc2cc(Cl)[nH]c12: 0.0
O=C(O)c1cc2cccc(Cl)c2[nH]1: 0.1
O=C(O)c1c[nH]c2cc(Cl)ccc12: 1.2
O=C(O)c1ccc2c(Cl)c[nH]c2c1: 16.6

C5H9NO2S (±0.8 kJ/mol):

C[S@@](=O)[C@H](C=O)/C=C\N: 0.0
C[S@@](=O)[C@@H](C=O)/C=C\N: 2.9
C[S@@](=O)[C@@H](C=O)/C=C/N: 14.1
C[S@@](=O)[C@H](C=O)/C=C/N: 14.5